Calculated conformers of Cc1ccc([C@H]2C(=O)OC[C@H]2OC(F)(F)F)cc1 (isolated molecules, atoms numbered as in the SMILES, hydrogens last, machine-learned potential, ±0.4 kJ/mol):

| conformer | shape | ΔE (kJ/mol) |
| --- | --- | --- |
| 1 | C4-C5-C6-C7 145°; C10-C11-O12-C13 -104°; C11-O12-C13-F14 -63° | 0.00 |
| 2 | C4-C5-C6-C7 -33°; C10-C11-O12-C13 -103°; C11-O12-C13-F14 178° | 0.11 |
| 3 | C4-C5-C6-C7 143°; C10-C11-O12-C13 -124°; C11-O12-C13-F14 -59° | 0.41 |
| 4 | C4-C5-C6-C7 -28°; C10-C11-O12-C13 -149°; C11-O12-C13-F14 67° | 2.91 |